Isomers of C8H9F3O (calculated, isolated molecules, 298.15 K, from a machine-learned potential, ±0.2 kcal/mol)

| isomer | relative enthalpy (kcal/mol) |
| --- | --- |
| C=CC/C=C/C(=O)CC(F)(F)F | 0.0 |
| C=CC/C=C\C(=O)CC(F)(F)F | 1.8 |